**Conformers, computed (gas phase, atoms numbered as in the SMILES, hydrogens last, from a machine-learned potential, ±0.1 kcal/mol)**

C=CCC[C@H](C)C(F)(F)F:

conformer	shape	ΔE (kcal/mol)
1	C1-C2-C3-C4 121°; C2-C3-C4-C5 -60°; C3-C4-C5-C6 -62°; C4-C5-C7-F8 -58°	0.00
2	C1-C2-C3-C4 -118°; C2-C3-C4-C5 -174°; C3-C4-C5-C6 -64°; C4-C5-C7-F8 63°	0.61
3	C1-C2-C3-C4 -118°; C2-C3-C4-C5 60°; C3-C4-C5-C6 -165°; C4-C5-C7-F8 -62°	0.95
4	C1-C2-C3-C4 -111°; C2-C3-C4-C5 -57°; C3-C4-C5-C6 -60°; C4-C5-C7-F8 -177°	1.02
5	C1-C2-C3-C4 116°; C2-C3-C4-C5 169°; C3-C4-C5-C6 -173°; C4-C5-C7-F8 55°	1.40

C=CCC[C@H](C)C=O:

conformer	shape	ΔE (kcal/mol)
1	C1-C2-C3-C4 -119°; C2-C3-C4-C5 62°; C3-C4-C5-C6 -171°; C4-C5-C7-O8 10°	0.00
2	C1-C2-C3-C4 -117°; C2-C3-C4-C5 -180°; C3-C4-C5-C6 -169°; C4-C5-C7-O8 10°	0.35
3	C1-C2-C3-C4 -117°; C2-C3-C4-C5 -175°; C3-C4-C5-C6 -64°; C4-C5-C7-O8 125°	0.57
4	C1-C2-C3-C4 -117°; C2-C3-C4-C5 -178°; C3-C4-C5-C6 -174°; C4-C5-C7-O8 -121°	0.68
5	C1-C2-C3-C4 -118°; C2-C3-C4-C5 177°; C3-C4-C5-C6 58°; C4-C5-C7-O8 127°	0.74